Calculated deprotonation enthalpies (gas phase, 298.15 K, machine-learned potential, ±1.7 kJ/mol):

CPC(N)=O:

ion formed: atom; deprotonation enthalpy (kJ/mol)
CPC([NH-])=O: N; 1481

CPCC#N:

CP[CH-]C#N: C; 1492

CPCC(=O)O:

CPCC(=O)[O-]: O; 1429
CP[CH-]C(=O)O: C; 1488

CPCCCO:

CPCCC[O-]: O; 1549

CPCN:

CPC[NH-]: N; 1617